A relaxed molecule, calculated positions (Å). Atoms in no particular order

{"atoms": ["H", "H", "H", "H", "C", "H", "H", "H", "H", "H", "C", "C", "H", "C", "C", "C", "C", "C", "H", "C", "C", "H", "H", "H"],
 "positions": [[-0.58, 3.25, -0.23], [1.0, 1.48, -0.89], [2.4, -0.09, 0.0], [-0.28, -1.14, -2.0], [-0.42, -0.2, -2.53], [0.96, -3.14, 2.65], [-1.13, -0.37, -3.34], [2.83, -2.07, 1.42], [-1.89, 0.6, -1.17], [-1.09, 1.81, -2.15], [0.05, 1.19, -0.45], [0.3, -0.02, 0.41], [-1.42, 2.13, 0.84], [-0.5, -1.75, 1.91], [-0.74, -0.64, 1.11], [-0.92, 0.89, -1.59], [1.82, -1.67, 1.34], [1.58, -0.56, 0.54], [-1.32, -2.21, 2.45], [-0.45, 2.36, 0.39], [0.78, -2.27, 2.03], [-1.74, -0.25, 1.04], [0.24, 2.6, 1.19], [0.53, 0.08, -2.97]]}

Bonds of each atom but hydrogen, with their lengths:
C5: H4 1.09, H7 1.09, C16 1.52, H24 1.08
C11: H2 1.09, C12 1.51, C16 1.53, C20 1.52
C12: C11 1.51, C15 1.40, C18 1.40
C14: C15 1.39, H19 1.08, C21 1.39
C15: C12 1.40, C14 1.39, H22 1.08
C16: C5 1.52, H9 1.10, H10 1.09, C11 1.53
C17: H8 1.09, C18 1.39, C21 1.38
C18: H3 1.09, C12 1.40, C17 1.39
C20: H1 1.09, C11 1.52, H13 1.09, H23 1.08
C21: H6 1.08, C14 1.39, C17 1.38

Aromatic bonds: C12:C15, C12:C18, C14:C15, C14:C21, C17:C18, C17:C21

SMILES: CC[C@@H](C)c1ccccc1

Atoms in the order of the SMILES: C5, C16, C11, C20, C12, C18, C17, C21, C14, C15